**Conformers (calculated, isolated molecules, atoms numbered as in the SMILES, hydrogens last, machine-learned potential, ±0.1 kcal/mol)**

**N#C[C@@H]1C[C@H]([N+](=O)[O-])C(=O)O1**

conformer: shape, ΔE (kcal/mol)
1: C4-C5-N6-O7 137°, 0.00
2: C4-C5-N6-O7 135°, 0.56

**N#C[C@@H]1C[C@@H]([N+](=O)[O-])OC1=O**

1: C4-C5-N6-O7 78°, 0.00
2: C4-C5-N6-O7 -103°, 3.30

**N#C[C@@H]1C[C@H]([N+](=O)[O-])OC1=O**

1: C4-C5-N6-O7 92°, 0.00
2: C4-C5-N6-O7 101°, 1.50

**N#C[C@@H]1CCC(=O)O1**

1: differs in other angles, 0.00
2: differs in other angles, 0.64

**NC(=O)[C@@H]1C[C@@H](Br)OC1=O**

1: H11-N1-C2-O3 163°; N1-C2-C4-C5 163°; hydrogen bond N1-H···O10 2.09 Å, 0.00
2: H11-N1-C2-O3 166°; N1-C2-C4-C5 172°; hydrogen bond N1-H···O10 2.30 Å, 2.26

**NC(=O)[C@@H]1C[C@H](Br)OC1=O**

1: H11-N1-C2-O3 175°; N1-C2-C4-C5 158°; hydrogen bond N1-H···O10 2.17 Å, 0.00
2: H11-N1-C2-O3 164°; N1-C2-C4-C5 162°; hydrogen bond N1-H···O10 2.07 Å, 1.17
3: H11-N1-C2-O3 167°; N1-C2-C4-C5 -78°, 6.75